Conformers (calculated, gas phase, atoms numbered as in the SMILES, hydrogens last, ±0.004 eV):

C=CO[C@H](/C=C/c1ccc(N)cc1)[N+](=O)[O-]

| conformer | shape | relative energy (eV) |
| --- | --- | --- |
| 1 | C1-C2-O3-C4 -3°; C2-O3-C4-C5 -172°; O3-C4-C5-C6 135°; C5-C6-C7-C8 -3°; C9-C10-N11-H25 -26° | 0.000 |
| 2 | C1-C2-O3-C4 -4°; C2-O3-C4-C5 -169°; O3-C4-C5-C6 -1°; C5-C6-C7-C8 0°; C9-C10-N11-H25 158° | 0.022 |
| 3 | C1-C2-O3-C4 -5°; C2-O3-C4-C5 -169°; O3-C4-C5-C6 -3°; C5-C6-C7-C8 3°; C9-C10-N11-H25 -26° | 0.024 |
| 4 | C1-C2-O3-C4 -172°; C2-O3-C4-C5 -172°; O3-C4-C5-C6 138°; C5-C6-C7-C8 -4°; C9-C10-N11-H25 -158° | 0.083 |

C=CO[C@H](/C=C\c1ccc(N)cc1)[N+](=O)[O-]

| conformer | shape | relative energy (eV) |
| --- | --- | --- |
| 1 | C1-C2-O3-C4 -4°; C2-O3-C4-C5 -171°; O3-C4-C5-C6 132°; C5-C6-C7-C8 -143°; C9-C10-N11-H25 -157° | 0.000 |
| 2 | C1-C2-O3-C4 -3°; C2-O3-C4-C5 -171°; O3-C4-C5-C6 132°; C5-C6-C7-C8 -143°; C9-C10-N11-H25 27° | 0.002 |
| 3 | C1-C2-O3-C4 -160°; C2-O3-C4-C5 -169°; O3-C4-C5-C6 131°; C5-C6-C7-C8 -142°; C9-C10-N11-H25 -26° | 0.081 |
| 4 | C1-C2-O3-C4 4°; C2-O3-C4-C5 -85°; O3-C4-C5-C6 131°; C5-C6-C7-C8 -141°; C9-C10-N11-H25 158° | 0.091 |

C[C@H](S)[C@H]1c2ncncc2C[C@@H](/C=N/O)[C@H]1CO

| conformer | shape | relative energy (eV) |
| --- | --- | --- |
| 1 | C1-C2-S3-H23 -58°; C1-C2-C4-C5 82°; C11-C12-C13-N14 -129°; C13-N14-O15-H31 -179°; C12-C16-C17-O18 68° | 0.000 |
| 2 | C1-C2-S3-H23 106°; C1-C2-C4-C5 85°; C11-C12-C13-N14 0°; C13-N14-O15-H31 -179°; C12-C16-C17-O18 70° | 0.070 |
| 3 | C1-C2-S3-H23 -67°; C1-C2-C4-C5 81°; C11-C12-C13-N14 -125°; C13-N14-O15-H31 180°; C12-C16-C17-O18 -155° | 0.114 |
| 4 | C1-C2-S3-H23 171°; C1-C2-C4-C5 -58°; C11-C12-C13-N14 -129°; C13-N14-O15-H31 -180°; C12-C16-C17-O18 71° | 0.181 |
| 5 | C1-C2-S3-H23 62°; C1-C2-C4-C5 -54°; C11-C12-C13-N14 -17°; C13-N14-O15-H31 -178°; C12-C16-C17-O18 -49° | 0.198 |

CCO[C@]1(C)C[C@H]2CC[C@H]2[C@@H]1C(N)=O

| conformer | shape | relative energy (eV) |
| --- | --- | --- |
| 1 | C1-C2-O3-C4 169°; C2-O3-C4-C5 51°; C10-C11-C12-N13 -85°; C11-C12-N13-H32 0°; hydrogen bond N13-H···O3 1.98 Å | 0.000 |
| 2 | C1-C2-O3-C4 -164°; C2-O3-C4-C5 71°; C10-C11-C12-N13 -82°; C11-C12-N13-H32 -6°; hydrogen bond N13-H···O3 1.97 Å | 0.014 |
| 3 | C1-C2-O3-C4 171°; C2-O3-C4-C5 66°; C10-C11-C12-N13 147°; C11-C12-N13-H32 27° | 0.084 |
| 4 | C1-C2-O3-C4 71°; C2-O3-C4-C5 35°; C10-C11-C12-N13 -66°; C11-C12-N13-H32 -174°; hydrogen bond N13-H···O3 2.03 Å | 0.126 |

OCCc1cc(-c2ccc(Cl)cc2)[nH]n1

| conformer | shape | relative energy (eV) |
| --- | --- | --- |
| 1 | H16-O1-C2-C3 50°; O1-C2-C3-C4 -67°; C2-C3-C4-C5 -131°; C5-C6-C7-C8 150°; hydrogen bond O1-H···N15 2.05 Å | 0.000 |
| 2 | H16-O1-C2-C3 -61°; O1-C2-C3-C4 62°; C2-C3-C4-C5 -85°; C5-C6-C7-C8 -31° | 0.059 |
| 3 | H16-O1-C2-C3 -176°; O1-C2-C3-C4 67°; C2-C3-C4-C5 -68°; C5-C6-C7-C8 25° | 0.098 |
| 4 | H16-O1-C2-C3 65°; O1-C2-C3-C4 178°; C2-C3-C4-C5 -78°; C5-C6-C7-C8 -29° | 0.107 |
| 5 | H16-O1-C2-C3 176°; O1-C2-C3-C4 178°; C2-C3-C4-C5 -103°; C5-C6-C7-C8 -151° | 0.119 |

O=CN(CC1CCC1)C[C@H]1CO1

| conformer | shape | relative energy (eV) |
| --- | --- | --- |
| 1 | O1-C2-N3-C4 -178°; C2-N3-C4-C5 -112°; N3-C4-C5-C6 -77°; C2-N3-C9-C10 -107°; N3-C9-C10-C11 -149° | 0.000 |
| 2 | O1-C2-N3-C4 -177°; C2-N3-C4-C5 -109°; N3-C4-C5-C6 169°; C2-N3-C9-C10 -90°; N3-C9-C10-C11 -146° | 0.018 |
| 3 | O1-C2-N3-C4 -1°; C2-N3-C4-C5 -109°; N3-C4-C5-C6 165°; C2-N3-C9-C10 -121°; N3-C9-C10-C11 -153° | 0.039 |
| 4 | O1-C2-N3-C4 -4°; C2-N3-C4-C5 76°; N3-C4-C5-C6 72°; C2-N3-C9-C10 -128°; N3-C9-C10-C11 -155° | 0.042 |
| 5 | O1-C2-N3-C4 178°; C2-N3-C4-C5 -101°; N3-C4-C5-C6 71°; C2-N3-C9-C10 -86°; N3-C9-C10-C11 96° | 0.048 |